Calculated enthalpies of isomers (gas phase, 298.15 K)

C4H5NO5 (±0.5 kcal/mol):

{"isomer": "O=C(CO)CC(=O)[N+](=O)[O-]", "enthalpy_above_the_lowest_of_these_kcal_per_mol": 63.2}
{"isomer": "O=C1OC[C@H](O)[C@H]1[N+](=O)[O-]", "enthalpy_above_the_lowest_of_these_kcal_per_mol": 53.8}
{"isomer": "O=CCC(=O)[C@H](O)[N+](=O)[O-]", "enthalpy_above_the_lowest_of_these_kcal_per_mol": 63.5}
{"isomer": "O=C(O)C/C=C\\O[N+](=O)[O-]", "enthalpy_above_the_lowest_of_these_kcal_per_mol": 80.5}
{"isomer": "O=C(O)C/C(=N\\O)C(=O)O", "enthalpy_above_the_lowest_of_these_kcal_per_mol": 0.0}
{"isomer": "O=C(O)CC(=O)C[N+](=O)[O-]", "enthalpy_above_the_lowest_of_these_kcal_per_mol": 42.7}
{"isomer": "O=CC[C@H](C(=O)O)[N+](=O)[O-]", "enthalpy_above_the_lowest_of_these_kcal_per_mol": 47.1}
{"isomer": "COC(=O)CC(=O)[N+](=O)[O-]", "enthalpy_above_the_lowest_of_these_kcal_per_mol": 53.9}
{"isomer": "O=C1O[C@H](O)C[C@@H]1[N+](=O)[O-]", "enthalpy_above_the_lowest_of_these_kcal_per_mol": 44.1}
{"isomer": "O=CCC(=O)OC[N+](=O)[O-]", "enthalpy_above_the_lowest_of_these_kcal_per_mol": 56.4}
{"isomer": "O=C(/C=C\\O)OC[N+](=O)[O-]", "enthalpy_above_the_lowest_of_these_kcal_per_mol": 52.7}
{"isomer": "O=C(C=C(O)O)C[N+](=O)[O-]", "enthalpy_above_the_lowest_of_these_kcal_per_mol": 46.8}

C7H14O4 (±0.2 kcal/mol):

{"isomer": "CC(C)C[C@H](O)[C@@H](O)C(=O)O", "enthalpy_above_the_lowest_of_these_kcal_per_mol": 0.0}
{"isomer": "CC(C)C[C@H](O)[C@H](O)C(=O)O", "enthalpy_above_the_lowest_of_these_kcal_per_mol": 1.0}

C8H13F2P (±0.5 kcal/mol):

{"isomer": "CP(C)/C(=C\\C(F)F)C1CC1", "enthalpy_above_the_lowest_of_these_kcal_per_mol": 0.0}
{"isomer": "CP(C)[C@H]1C[C@@H]2C[C@@]21C(F)F", "enthalpy_above_the_lowest_of_these_kcal_per_mol": 2.7}

C8H12N2O3 (±0.6 kcal/mol):

{"isomer": "CO[C@H](N)C(=O)NCc1ccco1", "enthalpy_above_the_lowest_of_these_kcal_per_mol": 11.4}
{"isomer": "CC(=O)NN1CC[C@H](C=O)CC1=O", "enthalpy_above_the_lowest_of_these_kcal_per_mol": 0.0}

C9H9F3N2O (±0.7 kcal/mol):

{"isomer": "CNC(=O)Nc1ccc(C(F)(F)F)cc1", "enthalpy_above_the_lowest_of_these_kcal_per_mol": 3.7}
{"isomer": "Cc1ccc(NC(=O)NC(F)(F)F)cc1", "enthalpy_above_the_lowest_of_these_kcal_per_mol": 0.0}
{"isomer": "CN(Cc1ccc(C(F)(F)F)cc1)N=O", "enthalpy_above_the_lowest_of_these_kcal_per_mol": 67.9}
{"isomer": "O=CN(Cc1ccncc1)CC(F)(F)F", "enthalpy_above_the_lowest_of_these_kcal_per_mol": 21.6}

C10H13FO2 (±0.2 kcal/mol):

{"isomer": "O[C@H](CF)[C@H](O)Cc1ccccc1", "enthalpy_above_the_lowest_of_these_kcal_per_mol": 0.0}
{"isomer": "O[C@@H](CF)[C@H](O)Cc1ccccc1", "enthalpy_above_the_lowest_of_these_kcal_per_mol": 0.2}

C10H9NO (±0.2 kcal/mol):

{"isomer": "N#CC/C=C\\Oc1ccccc1", "enthalpy_above_the_lowest_of_these_kcal_per_mol": 0.0}
{"isomer": "N#CC/C=C/Oc1ccccc1", "enthalpy_above_the_lowest_of_these_kcal_per_mol": 0.4}

C13H16O (±0.2 kcal/mol):

{"isomer": "C=C[C@H](O)C[C@H](C=C)c1ccccc1", "enthalpy_above_the_lowest_of_these_kcal_per_mol": 0.2}
{"isomer": "C=C[C@H](O)C[C@@H](C=C)c1ccccc1", "enthalpy_above_the_lowest_of_these_kcal_per_mol": 0.0}